**Geometry (computed, gas phase, Å, at the energy minimum)**

C=C(C)c1ccc(O)[nH]1, C7H9NO

18
C=C(C)c1ccc(O)[nH]1 C7H9NO
O 2.317 2.333 1.237
C -1.716 -1.601 -0.823
H -2.324 -0.823 -1.286
H 1.732 -1.598 -1.303
N 1.243 0.563 0.204
H -1.962 0.729 0.742
H 0.453 -2.776 -1.903
H 2.102 0.188 -0.152
H -0.525 2.738 1.877
C -0.150 1.920 1.288
C -0.896 0.863 0.688
H 2.111 3.099 1.774
C -0.023 0.032 0.022
H -2.122 -1.784 0.172
H -1.812 -2.511 -1.410
C 1.160 1.685 0.959
C -0.278 -1.175 -0.742
C 0.689 -1.883 -1.344

Rotational constants (GHz): 3.945, 1.072, 0.847

O=Cc1cccc(CCBr)c1, C9H9BrO

20
O=Cc1cccc(CCBr)c1 C9H9BrO
C 1.184 0.887 1.115
O 0.555 1.866 3.191
C -0.190 -0.614 -0.190
H 3.116 1.361 0.313
C -1.488 -1.343 -0.412
H -2.107 -0.122 -2.097
C 1.379 1.725 2.318
H 2.357 2.235 2.376
H 0.700 -1.299 -2.019
C 2.197 0.809 0.164
C 2.020 0.022 -0.968
H -1.913 -1.661 0.540
C -0.005 0.179 0.937
Br -4.159 -1.346 -1.448
C 0.834 -0.681 -1.139
H 2.802 -0.048 -1.711
H -0.772 0.255 1.697
C -2.473 -0.432 -1.124
H -1.323 -2.236 -1.014
H -2.714 0.444 -0.530

Rotational constants (GHz): 1.704, 0.284, 0.249